# Vibrations of FC(F)[C@H]1C[C@]1(/N=N/[C@@H]1CNCCSC1)C(F)(F)F, C10H14F5N3S (calculated, isolated molecules, harmonic)

Frequencies (harmonic, cm-1): 22, 37, 50, 55, 72, 94, 98, 129, 146, 190, 203, 234, 251, 262, 285, 293, 324, 341, 376, 406, 422, 451, 455, 494, 512, 544, 581, 583, 617, 664, 679, 706, 752, 771, 797, 834, 854, 868, 911, 922, 946, 966, 969, 1025, 1032, 1054, 1066, 1087, 1098, 1108, 1129, 1132, 1165, 1187, 1190, 1210, 1217, 1226, 1230, 1258, 1270, 1300, 1308, 1328, 1331, 1350, 1376, 1386, 1407, 1417, 1425, 1452, 1462, 1464, 1480, 1497, 1499, 1516, 1605, 2972, 3019, 3047, 3059, 3062, 3071, 3095, 3109, 3119, 3146, 3155, 3189, 3259, 3561
Zero-point energy: 157.7 kcal/mol
Entropy at 298.15 K (vibrations below 60 cm^-1 counted as 60): 580.1 J/(mol K)
Rotational constants (GHz): 0.571, 0.192, 0.163